## Computed conformers (gas phase, atoms numbered as in the SMILES, hydrogens last, machine-learned potential, ±0.4 kJ/mol)

### CO/C(CCN)=N\C[C@H]1CO1

conformer: shape | relative energy (kJ/mol)
1: C1-O2-C3-C4 -9°; O2-C3-C4-C5 178°; C3-C4-C5-N6 -68°; C4-C5-N6-H19 73°; C3-N7-C8-C9 82° | 0.00
2: C1-O2-C3-C4 3°; O2-C3-C4-C5 172°; C3-C4-C5-N6 -66°; C4-C5-N6-H19 73°; C3-N7-C8-C9 -84° | 1.26
3: C1-O2-C3-C4 8°; O2-C3-C4-C5 177°; C3-C4-C5-N6 -66°; C4-C5-N6-H19 -58°; C3-N7-C8-C9 160° | 2.82
4: C1-O2-C3-C4 -28°; O2-C3-C4-C5 -175°; C3-C4-C5-N6 -178°; C4-C5-N6-H19 174°; C3-N7-C8-C9 -88° | 5.31
5: C1-O2-C3-C4 -3°; O2-C3-C4-C5 -178°; C3-C4-C5-N6 177°; C4-C5-N6-H19 71°; C3-N7-C8-C9 83° | 7.95

### CO/C(CCN)=N/CCCO

1: C1-O2-C3-C4 -179°; O2-C3-C4-C5 -48°; C3-C4-C5-N6 -55°; C4-C5-N6-H19 -166°; C3-N7-C8-C9 -116°; hydrogen bond O11-H···N6 1.94 Å | 0.00
2: C1-O2-C3-C4 176°; O2-C3-C4-C5 -92°; C3-C4-C5-N6 -180°; C4-C5-N6-H19 -67°; C3-N7-C8-C9 -133°; hydrogen bond O11-H···N7 1.95 Å | 13.60
3: C1-O2-C3-C4 176°; O2-C3-C4-C5 -76°; C3-C4-C5-N6 -66°; C4-C5-N6-H19 168°; C3-N7-C8-C9 -126°; hydrogen bond O11-H···N7 1.94 Å | 14.33
4: C1-O2-C3-C4 178°; O2-C3-C4-C5 -107°; C3-C4-C5-N6 52°; C4-C5-N6-H19 62°; C3-N7-C8-C9 146°; hydrogen bond O11-H···N7 1.94 Å | 15.39
5: C1-O2-C3-C4 177°; O2-C3-C4-C5 -83°; C3-C4-C5-N6 180°; C4-C5-N6-H19 -173°; C3-N7-C8-C9 179°; hydrogen bond O11-H···N7 1.96 Å | 16.08

### CO/C(CCN)=N/CCN

1: C1-O2-C3-C4 178°; O2-C3-C4-C5 -76°; C3-C4-C5-N6 -62°; C4-C5-N6-H18 -175°; C3-N7-C8-C9 -151° | 0.00
2: C1-O2-C3-C4 -178°; O2-C3-C4-C5 -16°; C3-C4-C5-N6 -64°; C4-C5-N6-H18 74°; C3-N7-C8-C9 175° | 1.03
3: C1-O2-C3-C4 179°; O2-C3-C4-C5 -64°; C3-C4-C5-N6 -59°; C4-C5-N6-H18 60°; C3-N7-C8-C9 173° | 2.20
4: C1-O2-C3-C4 177°; O2-C3-C4-C5 -85°; C3-C4-C5-N6 -180°; C4-C5-N6-H18 -174°; C3-N7-C8-C9 -169° | 2.59
5: C1-O2-C3-C4 178°; O2-C3-C4-C5 -83°; C3-C4-C5-N6 -179°; C4-C5-N6-H18 -66°; C3-N7-C8-C9 -174° | 2.76

### CO/C(CCN)=N\CCN

1: C1-O2-C3-C4 4°; O2-C3-C4-C5 -178°; C3-C4-C5-N6 68°; C4-C5-N6-H18 -73°; C3-N7-C8-C9 179° | 0.00
2: C1-O2-C3-C4 -6°; O2-C3-C4-C5 -175°; C3-C4-C5-N6 -69°; C4-C5-N6-H18 -171°; C3-N7-C8-C9 -166° | 2.77
3: C1-O2-C3-C4 -5°; O2-C3-C4-C5 178°; C3-C4-C5-N6 -68°; C4-C5-N6-H18 -171°; C3-N7-C8-C9 178° | 4.94
4: C1-O2-C3-C4 -3°; O2-C3-C4-C5 178°; C3-C4-C5-N6 -68°; C4-C5-N6-H18 -171°; C3-N7-C8-C9 178° | 5.55
5: C1-O2-C3-C4 -2°; O2-C3-C4-C5 179°; C3-C4-C5-N6 -66°; C4-C5-N6-H18 59°; C3-N7-C8-C9 90° | 7.95

### CO/C(CCN)=N/Cc1ccc(F)cc1

1: C1-O2-C3-C4 177°; O2-C3-C4-C5 -76°; C3-C4-C5-N6 -178°; C4-C5-N6-H23 -56°; C3-N7-C8-C9 -74° | 0.00
2: C1-O2-C3-C4 -179°; O2-C3-C4-C5 -11°; C3-C4-C5-N6 -66°; C4-C5-N6-H23 75°; C3-N7-C8-C9 78° | 1.31
3: C1-O2-C3-C4 179°; O2-C3-C4-C5 -75°; C3-C4-C5-N6 77°; C4-C5-N6-H23 -175°; C3-N7-C8-C9 -75° | 1.72
4: C1-O2-C3-C4 178°; O2-C3-C4-C5 -70°; C3-C4-C5-N6 -62°; C4-C5-N6-H23 -60°; C3-N7-C8-C9 84° | 2.01
5: C1-O2-C3-C4 178°; O2-C3-C4-C5 -86°; C3-C4-C5-N6 178°; C4-C5-N6-H23 -175°; C3-N7-C8-C9 86° | 4.04

### CO/C(CCN)=N\Cc1ccc(F)cc1

1: C1-O2-C3-C4 -2°; O2-C3-C4-C5 176°; C3-C4-C5-N6 -67°; C4-C5-N6-H23 -169°; C3-N7-C8-C9 -176° | 0.00
2: C1-O2-C3-C4 7°; O2-C3-C4-C5 178°; C3-C4-C5-N6 67°; C4-C5-N6-H23 168°; C3-N7-C8-C9 152° | 2.18
3: C1-O2-C3-C4 0°; O2-C3-C4-C5 179°; C3-C4-C5-N6 -66°; C4-C5-N6-H23 -61°; C3-N7-C8-C9 -170° | 3.09
4: C1-O2-C3-C4 0°; O2-C3-C4-C5 -179°; C3-C4-C5-N6 66°; C4-C5-N6-H23 59°; C3-N7-C8-C9 -83° | 4.68